Electron affinities of radicals, calculated (isolated molecules, 298.15 K, machine-learned potential, ±0.02 eV)

radical,anion,electron affinity (eV)
[NH]c1cncc(N)c1,[NH-]c1cncc(N)c1,1.812
[NH]c1cncc(-c2ccccc2)c1,[NH-]c1cncc(-c2ccccc2)c1,2.022
[NH]c1cncc(S)c1,[NH-]c1cncc(S)c1,2.114
[NH]c1cncc(F)c1,[NH-]c1cncc(F)c1,2.153
[NH]c1cncc(C(=O)O)c1,[NH-]c1cncc(C(=O)O)c1,2.234
[NH]c1cncc(Br)c1,[NH-]c1cncc(Br)c1,2.268
[NH]c1cncc(C=O)c1,[NH-]c1cncc(C=O)c1,2.329
[NH]c1cncc(C(F)(F)F)c1,[NH-]c1cncc(C(F)(F)F)c1,2.373
Nc1cncc([S])c1,Nc1cncc([S-])c1,2.526
[NH]c1cncc([N+](=O)[O-])c1,[NH-]c1cncc([N+](=O)[O-])c1,2.591
[O]Cc1cncc(C(=O)O)c1,O=C(O)c1cncc(C[O-])c1,2.647
[O]c1cncc(C(=O)O)c1,O=C(O)c1cncc([O-])c1,2.928
Nc1cncc(C([O])=O)c1,Nc1cncc(C(=O)[O-])c1,3.763
[O]C(=O)c1cncc(O)c1,O=C([O-])c1cncc(O)c1,3.916
[O]C(=O)c1cncc(CO)c1,O=C([O-])c1cncc(CO)c1,3.958
[O]C(=O)c1cncc(F)c1,O=C([O-])c1cncc(F)c1,4.044